# Computed bonds broken and formed (gas phase, 298.15 K, bond dissociation enthalpies in kJ/mol, from a machine-learned potential, ±2 kJ/mol)

O=C(O)c1cc(Br)n[nH]1 + water (O) → Oc1cc(Br)n[nH]1 + formic acid (O=CO)
Broken: C-C in O=C(O)c1cc(Br)n[nH]1 474.0, O-H in water (O) 496.4
Formed: C-O in Oc1cc(Br)n[nH]1 485.2, C-H in formic acid (O=CO) 411.6
ΔH = 970.4 - 896.8 = 73.6 kJ/mol